## Conformers of C=C(/C=C/c1ccc(C(F)(F)F)cc1)C(C)C, calculated (isolated molecules, atoms numbered as in the SMILES, hydrogens last, machine-learned potential, ±0.4 kJ/mol)

conformer: shape | ΔE (kJ/mol)
1: C1-C2-C3-C4 177°; C3-C4-C5-C6 9°; C7-C8-C9-F10 -70°; C1-C2-C15-C16 -19° | 0.00
2: C1-C2-C3-C4 -38°; C3-C4-C5-C6 162°; C7-C8-C9-F10 70°; C1-C2-C15-C16 -7° | 8.04
3: C1-C2-C3-C4 179°; C3-C4-C5-C6 -12°; C7-C8-C9-F10 13°; C1-C2-C15-C16 117° | 8.28
4: C1-C2-C3-C4 37°; C3-C4-C5-C6 19°; C7-C8-C9-F10 -12°; C1-C2-C15-C16 114° | 8.57